Conformers of Cc1cnoc1OC(=O)[C@H]1CCC[C@@H]2c3ccccc3C[C@@H]12 (computed, gas phase, atoms numbered as in the SMILES, hydrogens last, ±0.1 kcal/mol)

conformer: shape, relative energy (kcal/mol)
1: O5-C6-O7-C8 126°; C6-O7-C8-O9 -5°; O7-C8-C10-C11 157°; C8 on C10 axial; C15 on C14 equatorial; C21 on C22 equatorial, 0.00
2: O5-C6-O7-C8 -121°; C6-O7-C8-O9 3°; O7-C8-C10-C11 73°; C8 on C10 axial; C15 on C14 equatorial; C21 on C22 equatorial, 0.45
3: O5-C6-O7-C8 117°; C6-O7-C8-O9 4°; O7-C8-C10-C11 65°; C8 on C10 axial; C15 on C14 equatorial; C21 on C22 equatorial, 0.51
4: O5-C6-O7-C8 123°; C6-O7-C8-O9 2°; O7-C8-C10-C11 79°; C8 on C10 axial; C15 on C14 equatorial; C21 on C22 equatorial, 0.54
5: O5-C6-O7-C8 123°; C6-O7-C8-O9 3°; O7-C8-C10-C11 -16°; C8 on C10 axial; C15 on C14 equatorial; C21 on C22 equatorial, 1.66